Electron affinities of radicals (calculated, isolated molecules, 298.15 K, ±0.5 kcal/mol)

radical             anion                electron affinity (kcal/mol)
COC(=O)[CH]SCC1CC1  COC(=O)[CH-]SCC1CC1  41.3
[C]#Cc1ccnc(C=O)n1  [C-]#Cc1ccnc(C=O)n1  92.9